Calculated bond dissociation enthalpy by substituent (isolated molecules, 298.15 K, from a machine-learned potential, ±1.9 kJ/mol)

substituent     molecule          product                    bond dissociation enthalpy (kJ/mol)
aminomethyl     CCCSSCCN          CC[CH]SSCCN + [H]          394
ethyl           CCCSSCCC          CC[CH]SSCCC + [H]          393
difluoromethyl  CCCSSCC(F)F       CC[CH]SSCC(F)F + [H]       395
H               CCCSSC            CC[CH]SSC + [H]            395
cyanomethyl     CCCSSCCC#N        CC[CH]SSCCC#N + [H]        397
methylsulfonyl  CCCSSCS(C)(=O)=O  CC[CH]SSCS(C)(=O)=O + [H]  403
carboxy         CCCSSCC(=O)O      CC[CH]SSCC(=O)O + [H]      397

substituent    molecule                       product                               bond dissociation enthalpy (kJ/mol)
amino          CC(C)CS(=O)(=O)NCN             [CH2]C(C)C + NCN[S](=O)=O             313
hydroxymethyl  CC(C)CS(=O)(=O)NCCO            [CH2]C(C)C + O=[S](=O)NCCO            311
cyano          CC(C)CS(=O)(=O)NCC#N           [CH2]C(C)C + N#CCN[S](=O)=O           321
fluoro         CC(C)CS(=O)(=O)NCF             [CH2]C(C)C + O=[S](=O)NCF             319
carbamoyl      CC(C)CS(=O)(=O)NCC(N)=O        [CH2]C(C)C + NC(=O)CN[S](=O)=O        314
nitro          CC(C)CS(=O)(=O)NC[N+](=O)[O-]  [CH2]C(C)C + O=[N+]([O-])CN[S](=O)=O  319
dimethylamino  CC(C)CS(=O)(=O)NCN(C)C         [CH2]C(C)C + CN(C)CN[S](=O)=O         310
vinyl          C=CCNS(=O)(=O)CC(C)C           C=CCN[S](=O)=O + [CH2]C(C)C           310

substituent         molecule             product                      bond dissociation enthalpy (kJ/mol)
methylthio          CSc1ccc(F)o1         CSc1c[c]c(F)o1 + [H]         509
formyl              O=Cc1ccc(F)o1        O=Cc1c[c]c(F)o1 + [H]        511
hydroxymethyl       OCc1ccc(F)o1         OCc1c[c]c(F)o1 + [H]         510
peroxycarboxy       O=C(OO)c1ccc(F)o1    O=C(OO)c1c[c]c(F)o1 + [H]    513
dimethylamino       CN(C)c1ccc(F)o1      CN(C)c1c[c]c(F)o1 + [H]      508
trifluoromethyl     Fc1ccc(C(F)(F)F)o1   Fc1[c]cc(C(F)(F)F)o1 + [H]   513
dimethylphosphoryl  CP(C)(=O)c1ccc(F)o1  CP(C)(=O)c1c[c]c(F)o1 + [H]  510
vinyl               C=Cc1ccc(F)o1        C=Cc1c[c]c(F)o1 + [H]        510